## Calculated geometry (gas phase, Å, at the energy minimum)

20
C5H9NO4S
C 1.9268 -0.6424 -1.0229
H -2.1947 -0.6377 0.5398
O 1.8281 1.8737 -1.6673
N -0.8089 -1.6326 1.7275
H -0.9928 1.5301 -1.6955
C -0.8406 0.7927 1.4411
H -0.9641 -0.1524 -1.1242
S 1.1041 0.6550 -1.8868
C -1.6894 -0.4408 1.4783
C -0.3246 1.3346 0.3350
O 0.8266 0.2105 -3.2195
H -2.3955 -0.4173 2.3010
H 1.3458 -1.5556 -1.1035
H -0.6388 1.2592 2.3955
H 0.2680 2.2361 0.4284
O -0.3023 -2.1566 0.7452
C -0.4720 0.8145 -1.0551
O -0.6274 -1.9689 2.8834
H 2.0615 -0.3533 0.0157
H 2.8902 -0.7488 -1.5161

Structure: CS(=O)(=O)C/C=C\C[N+](=O)[O-]